# Computed bond lengths and angles (gas phase, atoms numbered as in the SMILES, hydrogens last)

## O[C@H](c1ccsc1)[C@H]1CCCC[C@]23CCCCO[C@@H]2CCC[C@@H]13

| bond | length (Å) |
| --- | --- |
| O1-C2 | 1.428 |
| C2-C3 | 1.504 |
| C3:C4 | 1.428 |
| C4:C5 | 1.364 |
| C5:S6 | 1.712 |
| S6:C7 | 1.711 |
| C2-C8 | 1.539 |
| C8-C9 | 1.542 |
| C9-C10 | 1.525 |
| C10-C11 | 1.527 |
| C11-C12 | 1.525 |
| C12-C13 | 1.539 |
| C13-C14 | 1.535 |
| C14-C15 | 1.533 |
| C15-C16 | 1.528 |
| C16-C17 | 1.527 |
| C17-O18 | 1.414 |
| O18-C19 | 1.420 |
| C19-C20 | 1.517 |
| C20-C21 | 1.537 |
| C21-C22 | 1.530 |
| C22-C23 | 1.533 |
| C7:C3 | 1.367 |
| C23-C8 | 1.552 |
| C19-C13 | 1.557 |
| C23-C13 | 1.566 |

| angle | value (degrees) |
| --- | --- |
| O1-C2-C3 | 109.4 |
| O1-C2-C8 | 109.9 |
| C3-C2-C8 | 111.0 |
| C2-C3-C4 | 124.1 |
| C2-C3-C7 | 124.2 |
| C4-C3-C7 | 111.7 |
| C3-C4-C5 | 112.6 |
| C4-C5-S6 | 111.8 |
| C5-S6-C7 | 91.8 |
| S6-C7-C3 | 112.2 |
| C2-C8-C9 | 107.0 |
| C2-C8-C23 | 118.9 |
| C9-C8-C23 | 114.9 |
| C8-C9-C10 | 117.4 |

## O[C@H](c1ccsc1)[C@@H]1CCCC[C@]23CCCCO[C@H]2CCC[C@@H]13

| bond | length (Å) |
| --- | --- |
| O1-C2 | 1.423 |
| C2-C3 | 1.505 |
| C3:C4 | 1.427 |
| C4:C5 | 1.365 |
| C5:S6 | 1.710 |
| S6:C7 | 1.712 |
| C2-C8 | 1.535 |
| C8-C9 | 1.532 |
| C9-C10 | 1.525 |
| C10-C11 | 1.528 |
| C11-C12 | 1.531 |
| C12-C13 | 1.546 |
| C13-C14 | 1.538 |
| C14-C15 | 1.532 |
| C15-C16 | 1.526 |
| C16-C17 | 1.533 |
| C17-O18 | 1.416 |
| O18-C19 | 1.425 |
| C19-C20 | 1.522 |
| C20-C21 | 1.524 |
| C21-C22 | 1.525 |
| C22-C23 | 1.532 |
| C7:C3 | 1.368 |
| C23-C8 | 1.552 |
| C19-C13 | 1.546 |
| C23-C13 | 1.554 |

| angle | value (degrees) |
| --- | --- |
| O1-C2-C3 | 111.5 |
| O1-C2-C8 | 108.2 |
| C3-C2-C8 | 111.5 |
| C2-C3-C4 | 123.2 |
| C2-C3-C7 | 125.1 |
| C4-C3-C7 | 111.7 |
| C3-C4-C5 | 112.8 |
| C4-C5-S6 | 111.6 |
| C5-S6-C7 | 91.9 |
| S6-C7-C3 | 112.0 |
| C2-C8-C9 | 110.3 |
| C2-C8-C23 | 114.6 |
| C9-C8-C23 | 110.2 |
| C8-C9-C10 | 114.4 |